Conformers (computed, gas phase, atoms numbered as in the SMILES, hydrogens last, from a machine-learned potential, ±0.4 kJ/mol)

N[C@H](Cc1ccc(F)cc1)C1CC1

| conformer | shape | energy above the lowest (kJ/mol) |
| --- | --- | --- |
| 1 | H14-N1-C2-C3 178°; N1-C2-C3-C4 63°; C2-C3-C4-C5 -97°; N1-C2-C11-C12 -85° | 0.00 |
| 2 | H14-N1-C2-C3 -180°; N1-C2-C3-C4 -64°; C2-C3-C4-C5 -91°; N1-C2-C11-C12 -154° | 2.48 |
| 3 | H14-N1-C2-C3 176°; N1-C2-C3-C4 175°; C2-C3-C4-C5 -79°; N1-C2-C11-C12 -153° | 3.42 |
| 4 | H14-N1-C2-C3 67°; N1-C2-C3-C4 59°; C2-C3-C4-C5 -101°; N1-C2-C11-C12 -150° | 7.25 |

C=CCCOCOCCl

| conformer | shape | energy above the lowest (kJ/mol) |
| --- | --- | --- |
| 1 | C1-C2-C3-C4 -116°; C2-C3-C4-O5 -63°; C3-C4-O5-C6 176°; C4-O5-C6-O7 -69°; O5-C6-O7-C8 -60° | 0.00 |
| 2 | C1-C2-C3-C4 115°; C2-C3-C4-O5 -68°; C3-C4-O5-C6 165°; C4-O5-C6-O7 -70°; O5-C6-O7-C8 -61° | 0.64 |
| 3 | C1-C2-C3-C4 -119°; C2-C3-C4-O5 -62°; C3-C4-O5-C6 176°; C4-O5-C6-O7 70°; O5-C6-O7-C8 65° | 1.02 |
| 4 | C1-C2-C3-C4 -115°; C2-C3-C4-O5 -175°; C3-C4-O5-C6 -87°; C4-O5-C6-O7 -73°; O5-C6-O7-C8 -64° | 5.25 |
| 5 | C1-C2-C3-C4 -119°; C2-C3-C4-O5 -63°; C3-C4-O5-C6 178°; C4-O5-C6-O7 171°; O5-C6-O7-C8 -62° | 11.13 |